Conformers (calculated, gas phase, atoms numbered as in the SMILES, hydrogens last, from a machine-learned potential, ±0.1 kcal/mol):

**CC[C@@H]1CCCC[C@@H]1OC**

conformer: shape | relative energy (kcal/mol)
1: C1-C2-C3-C4 179°; C7-C8-O9-C10 72°; C2 on C3 equatorial; O9 on C8 axial | 0.00
2: C1-C2-C3-C4 -67°; C7-C8-O9-C10 71°; C2 on C3 equatorial; O9 on C8 axial | 0.38
3: C1-C2-C3-C4 46°; C7-C8-O9-C10 71°; C2 on C3 equatorial; O9 on C8 axial | 2.12
4: C1-C2-C3-C4 -60°; C7-C8-O9-C10 82° | 5.70
5: C1-C2-C3-C4 -172°; C7-C8-O9-C10 81° | 5.71

**CC[C@@H]1CCCC[C@H]1OC**

1: C1-C2-C3-C4 -66°; C7-C8-O9-C10 -68°; C2 on C3 axial; O9 on C8 axial | 0.00
2: C1-C2-C3-C4 -173°; C7-C8-O9-C10 -78°; C2 on C3 axial; O9 on C8 axial | 0.30
3: C1-C2-C3-C4 -71°; C7-C8-O9-C10 -80° | 3.50
4: C1-C2-C3-C4 -179°; C7-C8-O9-C10 -81° | 3.77
5: C1-C2-C3-C4 -57°; C7-C8-O9-C10 -67° | 3.77